# Bond lengths and angles (calculated, isolated molecules, atoms numbered as in the SMILES, hydrogens last)

## O[C@H]([C@H]1CCCS1)[C@]12CC[C@@H]1CCO2

| bond | length (Å) |
| --- | --- |
| O1-C2 | 1.414 |
| C2-C3 | 1.535 |
| C3-C4 | 1.525 |
| C4-C5 | 1.521 |
| C5-C6 | 1.523 |
| C6-S7 | 1.823 |
| C2-C8 | 1.541 |
| C8-C9 | 1.560 |
| C9-C10 | 1.573 |
| C10-C11 | 1.550 |
| C11-C12 | 1.512 |
| C12-C13 | 1.573 |
| C13-O14 | 1.465 |
| S7-C3 | 1.839 |
| C11-C8 | 1.503 |
| O14-C8 | 1.428 |

| angle | value (degrees) |
| --- | --- |
| O1-C2-C3 | 111.1 |
| O1-C2-C8 | 111.5 |
| C3-C2-C8 | 110.2 |
| C2-C3-C4 | 115.6 |
| C2-C3-S7 | 109.1 |
| C4-C3-S7 | 105.4 |
| C3-C4-C5 | 106.9 |
| C4-C5-C6 | 105.7 |
| C5-C6-S7 | 105.2 |
| C6-S7-C3 | 94.4 |
| C2-C8-C9 | 112.7 |
| C2-C8-C11 | 119.0 |
| C2-C8-O14 | 105.6 |
| C9-C8-C11 | 86.6 |

## O[C@H]([C@H]1CCCSC1)[C@H](c1ncno1)c1ccns1

| bond | length (Å) |
| --- | --- |
| O1-C2 | 1.413 |
| C2-C3 | 1.527 |
| C3-C4 | 1.529 |
| C4-C5 | 1.526 |
| C5-C6 | 1.520 |
| C6-S7 | 1.805 |
| S7-C8 | 1.805 |
| C2-C9 | 1.545 |
| C9-C10 | 1.495 |
| C10:N11 | 1.299 |
| N11:C12 | 1.375 |
| C12:N13 | 1.299 |
| N13:O14 | 1.402 |
| C9-C15 | 1.503 |
| C15:C16 | 1.372 |
| C16:C17 | 1.415 |
| C17:N18 | 1.320 |
| N18:S19 | 1.642 |
| C8-C3 | 1.527 |
| O14:C10 | 1.332 |
| S19:C15 | 1.704 |

| angle | value (degrees) |
| --- | --- |
| O1-C2-C3 | 108.4 |
| O1-C2-C9 | 110.1 |
| C3-C2-C9 | 113.0 |
| C2-C3-C4 | 112.7 |
| C2-C3-C8 | 108.7 |
| C4-C3-C8 | 111.1 |
| C3-C4-C5 | 113.0 |
| C4-C5-C6 | 112.5 |
| C5-C6-S7 | 112.1 |
| C6-S7-C8 | 97.2 |
| S7-C8-C3 | 112.8 |
| C2-C9-C10 | 109.8 |
| C2-C9-C15 | 111.9 |
| C10-C9-C15 | 109.8 |

## O[C@H]([C@H]1CCCSC1)[C@@H](c1ncno1)c1ccns1

| bond | length (Å) |
| --- | --- |
| O1-C2 | 1.414 |
| C2-C3 | 1.529 |
| C3-C4 | 1.534 |
| C4-C5 | 1.527 |
| C5-C6 | 1.521 |
| C6-S7 | 1.809 |
| S7-C8 | 1.807 |
| C2-C9 | 1.557 |
| C9-C10 | 1.492 |
| C10:N11 | 1.294 |
| N11:C12 | 1.374 |
| C12:N13 | 1.300 |
| N13:O14 | 1.402 |
| C9-C15 | 1.498 |
| C15:C16 | 1.373 |
| C16:C17 | 1.415 |
| C17:N18 | 1.318 |
| N18:S19 | 1.643 |
| C8-C3 | 1.529 |
| O14:C10 | 1.336 |
| S19:C15 | 1.713 |

| angle | value (degrees) |
| --- | --- |
| O1-C2-C3 | 111.4 |
| O1-C2-C9 | 110.3 |
| C3-C2-C9 | 113.5 |
| C2-C3-C4 | 111.1 |
| C2-C3-C8 | 113.5 |
| C4-C3-C8 | 109.9 |
| C3-C4-C5 | 114.1 |
| C4-C5-C6 | 112.7 |
| C5-C6-S7 | 112.7 |
| C6-S7-C8 | 96.9 |
| S7-C8-C3 | 113.3 |
| C2-C9-C10 | 107.9 |
| C2-C9-C15 | 112.6 |
| C10-C9-C15 | 112.9 |

## O[C@H]([C@@H]1CCCSC1)[C@H](c1ncno1)c1ccns1

| bond | length (Å) |
| --- | --- |
| O1-C2 | 1.418 |
| C2-C3 | 1.532 |
| C3-C4 | 1.530 |
| C4-C5 | 1.527 |
| C5-C6 | 1.520 |
| C6-S7 | 1.805 |
| S7-C8 | 1.801 |
| C2-C9 | 1.541 |
| C9-C10 | 1.494 |
| C10:N11 | 1.296 |
| N11:C12 | 1.375 |
| C12:N13 | 1.299 |
| N13:O14 | 1.405 |
| C9-C15 | 1.506 |
| C15:C16 | 1.373 |
| C16:C17 | 1.414 |
| C17:N18 | 1.318 |
| N18:S19 | 1.642 |
| C8-C3 | 1.528 |
| O14:C10 | 1.339 |
| S19:C15 | 1.712 |

| angle | value (degrees) |
| --- | --- |
| O1-C2-C3 | 111.3 |
| O1-C2-C9 | 110.4 |
| C3-C2-C9 | 113.8 |
| C2-C3-C4 | 112.5 |
| C2-C3-C8 | 108.5 |
| C4-C3-C8 | 111.0 |
| C3-C4-C5 | 113.3 |
| C4-C5-C6 | 113.1 |
| C5-C6-S7 | 112.0 |
| C6-S7-C8 | 97.3 |
| S7-C8-C3 | 113.2 |
| C2-C9-C10 | 111.2 |
| C2-C9-C15 | 113.1 |
| C10-C9-C15 | 111.2 |

## O[C@H]([C@@H]1CCCSC1)[C@@H](c1ncno1)c1ccns1

| bond | length (Å) |
| --- | --- |
| O1-C2 | 1.414 |
| C2-C3 | 1.527 |
| C3-C4 | 1.530 |
| C4-C5 | 1.524 |
| C5-C6 | 1.520 |
| C6-S7 | 1.805 |
| S7-C8 | 1.806 |
| C2-C9 | 1.549 |
| C9-C10 | 1.489 |
| C10:N11 | 1.295 |
| N11:C12 | 1.374 |
| C12:N13 | 1.300 |
| N13:O14 | 1.404 |
| C9-C15 | 1.503 |
| C15:C16 | 1.374 |
| C16:C17 | 1.415 |
| C17:N18 | 1.321 |
| N18:S19 | 1.641 |
| C8-C3 | 1.527 |
| O14:C10 | 1.337 |
| S19:C15 | 1.706 |

| angle | value (degrees) |
| --- | --- |
| O1-C2-C3 | 108.2 |
| O1-C2-C9 | 109.4 |
| C3-C2-C9 | 113.5 |
| C2-C3-C4 | 109.4 |
| C2-C3-C8 | 112.3 |
| C4-C3-C8 | 111.6 |
| C3-C4-C5 | 113.3 |
| C4-C5-C6 | 112.0 |
| C5-C6-S7 | 112.0 |
| C6-S7-C8 | 98.0 |
| S7-C8-C3 | 112.3 |
| C2-C9-C10 | 110.8 |
| C2-C9-C15 | 110.2 |
| C10-C9-C15 | 112.1 |

## O[C@H]([C@@H]1CCCc2ccccc21)n1cnc(F)n1

| bond | length (Å) |
| --- | --- |
| O1-C2 | 1.391 |
| C2-C3 | 1.541 |
| C3-C4 | 1.528 |
| C4-C5 | 1.523 |
| C5-C6 | 1.523 |
| C6-C7 | 1.512 |
| C7:C8 | 1.399 |
| C8:C9 | 1.386 |
| C9:C10 | 1.393 |
| C10:C11 | 1.386 |
| C11:C12 | 1.401 |
| C2-N13 | 1.469 |
| N13:C14 | 1.339 |
| C14:N15 | 1.328 |
| N15:C16 | 1.338 |
| C16-F17 | 1.311 |
| C16:N18 | 1.315 |
| C12-C3 | 1.512 |
| N18:N13 | 1.357 |
| C12:C7 | 1.401 |

| angle | value (degrees) |
| --- | --- |
| O1-C2-C3 | 114.4 |
| O1-C2-N13 | 107.8 |
| C3-C2-N13 | 110.2 |
| C2-C3-C4 | 111.2 |
| C2-C3-C12 | 109.7 |
| C4-C3-C12 | 112.4 |
| C3-C4-C5 | 112.4 |
| C4-C5-C6 | 110.1 |
| C5-C6-C7 | 113.9 |
| C6-C7-C8 | 119.0 |
| C6-C7-C12 | 122.0 |
| C8-C7-C12 | 118.8 |
| C7-C8-C9 | 121.4 |
| C8-C9-C10 | 119.7 |